Computed molecules in contact (gas phase, best geometry found, against the relaxed molecules far apart, machine-learned potential, ±0.4 kJ/mol)

{"pair": "CC(C)C1C=C1 with C1CO1", "binding_energy_kj_per_mol": 13.6}
{"pair": "N[C@@H]1CCC1=O with CCl", "binding_energy_kj_per_mol": 22.0}
{"pair": "OCCC=S with N#Cc1ccccc1", "binding_energy_kj_per_mol": 26.7}